# Enthalpies of homolysis of Oc1ccc(F)s1, calculated (gas phase, 298.15 K, from a machine-learned potential, ±1.8 kJ/mol)

bond	radicals formed	enthalpy of homolysis (kJ/mol)
C-F	Oc1cc[c]s1 + [F]	517.2
C-H	Oc1c[c]c(F)s1 + [H]	491.8
C-H	Oc1[c]cc(F)s1 + [H]	487.2
C-O	[OH] + Fc1cc[c]s1	460.7
O-H	[O]c1ccc(F)s1 + [H]	284.3